# Conformers, computed (isolated molecules, atoms numbered as in the SMILES, hydrogens last, ±0.1 kcal/mol)

## C=Cc1nc(N)cs1

conformer,shape,relative energy (kcal/mol)
1,C1-C2-C3-N4 -180°; N4-C5-N6-H12 24°,0.00
2,C1-C2-C3-N4 0°; N4-C5-N6-H12 152°,0.02

## C#Cn1nnnc1O[C@@]1(Cl)CCN[C@H]1NOC(F)(F)F

conformer,shape,relative energy (kcal/mol)
1,N6-C7-O8-C9 -8°; C7-O8-C9-Cl10 -71°; N13-C14-N15-O16 -158°; C14-N15-O16-C17 -148°; N15-O16-C17-F18 179°,0.00
2,N6-C7-O8-C9 29°; C7-O8-C9-Cl10 59°; N13-C14-N15-O16 69°; C14-N15-O16-C17 -131°; N15-O16-C17-F18 60°; hydrogen bond N15-H···N6 2.23 Å,0.81
3,N6-C7-O8-C9 -6°; C7-O8-C9-Cl10 -70°; N13-C14-N15-O16 65°; C14-N15-O16-C17 -128°; N15-O16-C17-F18 61°,1.44
4,N6-C7-O8-C9 -10°; C7-O8-C9-Cl10 -68°; N13-C14-N15-O16 -167°; C14-N15-O16-C17 120°; N15-O16-C17-F18 -60°,4.02